Conformers, calculated (gas phase, atoms numbered as in the SMILES, hydrogens last, ±0.1 kcal/mol):

CS[C@@H](/C=N\O)[Si@](C)(CC#N)c1nnc[nH]1:

{"conformer": "1", "shape": "C1-S2-C3-C4 71°; S2-C3-C4-N5 -144°; C4-N5-O6-H22 180°; S2-C3-Si7-C8 -57°; C3-Si7-C9-C10 82°", "energy_above_the_lowest_kcal_per_mol": 0.00}
{"conformer": "2", "shape": "C1-S2-C3-C4 107°; S2-C3-C4-N5 78°; C4-N5-O6-H22 -177°; S2-C3-Si7-C8 -29°; C3-Si7-C9-C10 -163°", "energy_above_the_lowest_kcal_per_mol": 0.63}
{"conformer": "3", "shape": "C1-S2-C3-C4 137°; S2-C3-C4-N5 46°; C4-N5-O6-H22 -171°; S2-C3-Si7-C8 51°; C3-Si7-C9-C10 -167°", "energy_above_the_lowest_kcal_per_mol": 1.12}
{"conformer": "4", "shape": "C1-S2-C3-C4 42°; S2-C3-C4-N5 45°; C4-N5-O6-H22 -177°; S2-C3-Si7-C8 47°; C3-Si7-C9-C10 -166°", "energy_above_the_lowest_kcal_per_mol": 1.67}

CS[C@@](C=O)(CC[C@]1(S(C)(=O)=O)CCON1)c1ccccc1:

{"conformer": "1", "shape": "C1-S2-C3-C4 -71°; S2-C3-C4-O5 103°; S2-C3-C6-C7 59°; C3-C6-C7-C8 174°; C6-C7-C8-S9 -178°; hydrogen bond N16-H···O12 2.30 Å", "energy_above_the_lowest_kcal_per_mol": 0.00}
{"conformer": "2", "shape": "C1-S2-C3-C4 -67°; S2-C3-C4-O5 109°; S2-C3-C6-C7 68°; C3-C6-C7-C8 179°; C6-C7-C8-S9 79°", "energy_above_the_lowest_kcal_per_mol": 0.64}
{"conformer": "3", "shape": "C1-S2-C3-C4 -69°; S2-C3-C4-O5 108°; S2-C3-C6-C7 65°; C3-C6-C7-C8 -178°; C6-C7-C8-S9 82°", "energy_above_the_lowest_kcal_per_mol": 0.74}
{"conformer": "4", "shape": "C1-S2-C3-C4 72°; S2-C3-C4-O5 -97°; S2-C3-C6-C7 -173°; C3-C6-C7-C8 -158°; C6-C7-C8-S9 68°", "energy_above_the_lowest_kcal_per_mol": 2.28}
{"conformer": "5", "shape": "C1-S2-C3-C4 72°; S2-C3-C4-O5 -96°; S2-C3-C6-C7 -175°; C3-C6-C7-C8 179°; C6-C7-C8-S9 -173°", "energy_above_the_lowest_kcal_per_mol": 3.24}

CS[C@@H](C=O)COc1cc(S)cc(CC[C@H]2S[C@@H]2C(C)=O)c1:

{"conformer": "1", "shape": "C1-S2-C3-C4 -69°; S2-C3-C4-O5 102°; S2-C3-C6-O7 141°; C3-C6-O7-C8 92°; C6-O7-C8-C9 176°", "energy_above_the_lowest_kcal_per_mol": 0.00}
{"conformer": "2", "shape": "C1-S2-C3-C4 -64°; S2-C3-C4-O5 109°; S2-C3-C6-O7 69°; C3-C6-O7-C8 180°; C6-O7-C8-C9 4°", "energy_above_the_lowest_kcal_per_mol": 2.08}
{"conformer": "3", "shape": "C1-S2-C3-C4 71°; S2-C3-C4-O5 -98°; S2-C3-C6-O7 -176°; C3-C6-O7-C8 178°; C6-O7-C8-C9 -180°", "energy_above_the_lowest_kcal_per_mol": 4.59}
{"conformer": "4", "shape": "C1-S2-C3-C4 -69°; S2-C3-C4-O5 109°; S2-C3-C6-O7 61°; C3-C6-O7-C8 -176°; C6-O7-C8-C9 175°", "energy_above_the_lowest_kcal_per_mol": 5.10}
{"conformer": "5", "shape": "C1-S2-C3-C4 70°; S2-C3-C4-O5 -100°; S2-C3-C6-O7 -179°; C3-C6-O7-C8 -77°; C6-O7-C8-C9 -5°", "energy_above_the_lowest_kcal_per_mol": 5.41}